Computed conformers (isolated molecules, atoms numbered as in the SMILES, hydrogens last, ±0.4 kJ/mol)

**[SiH3]OCc1ccc(Cl)cc1**

conformer,shape,ΔE (kJ/mol)
1,Si1-O2-C3-C4 -66°; O2-C3-C4-C5 -54°,0.0
2,Si1-O2-C3-C4 173°; O2-C3-C4-C5 -1°,0.5
3,Si1-O2-C3-C4 -180°; O2-C3-C4-C5 -89°,2.9

19
[SiH3]OCc1ccc(Cl)cc1 conformer 1, 0.0 kJ/mol
Si -0.136 -2.103 1.962
O -1.442 -1.527 1.150
C -1.380 -1.179 -0.225
C -0.485 0.004 -0.478
C -0.688 1.194 0.222
C 0.132 2.291 0.009
C 1.163 2.196 -0.920
Cl 2.189 3.563 -1.193
C 1.385 1.025 -1.628
C 0.557 -0.069 -1.396
H 0.508 -3.175 1.171
H -0.651 -2.630 3.233
H 0.867 -1.052 2.222
H -1.034 -2.033 -0.815
H -2.402 -0.954 -0.529
H -1.488 1.254 0.946
H -0.019 3.214 0.549
H 2.194 0.971 -2.340
H 0.730 -0.990 -1.939

19
[SiH3]OCc1ccc(Cl)cc1 conformer 2, 0.5 kJ/mol
Si 0.897 3.264 -1.236
O 0.364 1.736 -0.972
C 0.860 0.977 0.112
C 0.099 -0.314 0.257
C -0.963 -0.636 -0.578
C -1.648 -1.838 -0.417
C -1.264 -2.711 0.588
Cl -2.114 -4.206 0.794
C -0.205 -2.406 1.436
C 0.471 -1.207 1.262
H 0.221 3.738 -2.450
H 2.364 3.276 -1.418
H 0.568 4.129 -0.084
H 0.777 1.549 1.042
H 1.921 0.755 -0.045
H -1.252 0.054 -1.356
H -2.472 -2.095 -1.066
H 0.080 -3.099 2.213
H 1.297 -0.965 1.919

19
[SiH3]OCc1ccc(Cl)cc1 conformer 3, 2.9 kJ/mol
Si -2.257 2.218 1.662
O -1.388 1.012 0.970
C -0.161 1.285 0.302
C 0.407 0.006 -0.234
C 1.253 -0.774 0.550
C 1.759 -1.978 0.075
C 1.407 -2.398 -1.200
Cl 2.034 -3.894 -1.805
C 0.564 -1.640 -2.002
C 0.069 -0.438 -1.510
H -1.460 2.902 2.703
H -3.447 1.592 2.252
H -2.645 3.225 0.652
H -0.335 1.988 -0.518
H 0.546 1.743 1.000
H 1.520 -0.439 1.543
H 2.417 -2.584 0.679
H 0.306 -1.987 -2.991
H -0.589 0.158 -2.127

**O=C(N[C@H]1CSc2ccncc21)c1cccnc1**

conformer,shape,ΔE (kJ/mol)
1,O1-C2-N3-C4 3°; C2-N3-C4-C5 73°; O1-C2-C13-C14 -18°,0.0
2,O1-C2-N3-C4 -8°; C2-N3-C4-C5 162°; O1-C2-C13-C14 18°,1.7
3,O1-C2-N3-C4 -1°; C2-N3-C4-C5 77°; O1-C2-C13-C14 -154°,3.3
4,O1-C2-N3-C4 3°; C2-N3-C4-C5 74°; O1-C2-C13-C14 -20°,3.5
5,O1-C2-N3-C4 -9°; C2-N3-C4-C5 158°; O1-C2-C13-C14 -17°,3.7